A relaxed molecule: computed positions (Å); atoms in the order of the SMILES, hydrogens last

**CC(=O)C/N=C/C=C/C=O**

Positions:
C1 -0.394 -1.543 2.789
C2 0.573 -2.158 1.819
O3 0.785 -3.347 1.766
C4 1.335 -1.218 0.893
N5 0.556 -0.053 0.535
C6 0.428 0.192 -0.709
C7 -0.340 1.342 -1.159
C8 -0.503 1.647 -2.457
C9 -1.284 2.822 -2.860
O10 -1.456 3.149 -4.013
H11 -0.710 -2.291 3.509
H12 -1.255 -1.160 2.243
H13 0.059 -0.687 3.288
H14 2.204 -0.877 1.464
H15 1.689 -1.797 0.035
H16 0.883 -0.440 -1.478
H17 -0.784 1.960 -0.387
H18 -0.070 1.046 -3.246
H19 -1.716 3.409 -2.030